## Geometry, calculated (isolated molecules, Å, at the energy minimum)

39
C14H15F2N3O4S
C 2.4127 -1.5902 2.6633
C 0.1530 -2.4514 2.6072
H 3.1974 -1.0233 2.1836
C -1.3839 1.8564 -2.6785
O 2.0194 -0.9088 -0.0467
H -3.0200 1.0192 -0.5901
C 0.8561 2.9665 -0.8909
H -2.9092 -0.7113 -0.9398
F -0.7646 -1.8885 -0.5089
H -1.8644 -0.4499 -3.8318
H 0.6882 0.3537 -1.3863
O 1.6097 4.6651 -1.8372
H -0.1392 -0.4115 -3.4726
C -0.2853 0.4252 -0.8913
H -2.1148 1.8258 -3.4859
C 1.5802 -2.9097 4.4938
N 2.4498 3.5862 -2.1364
H 3.5521 -2.0596 4.4138
C 1.1828 -1.7197 2.0133
C -0.3329 -0.7499 0.1011
N 0.6052 4.2283 -1.0480
H -0.7969 -2.5689 2.1094
H 1.7324 -3.3697 5.4598
H -0.4317 -3.6307 4.2959
H -1.1900 -1.5721 -2.6546
C 1.0672 -1.1030 0.6725
O 0.7822 1.5482 1.2295
H -3.5428 0.3936 -2.1562
C 0.3608 -3.0537 3.8421
F -1.2325 -0.4865 1.0806
C -1.4122 0.5002 -1.9612
H -0.4097 2.0487 -3.1326
S -0.0992 1.8903 0.1582
C 2.6059 -2.1742 3.9051
O -1.3383 2.5436 0.4043
C -1.1281 -0.5587 -3.0355
C -2.8027 0.2851 -1.3630
N 1.9940 2.5708 -1.5606
H -1.6507 2.6841 -2.0255

Structure: CC(C)(C)[C@H](C(F)(F)C(=O)c1ccccc1)S(=O)(=O)c1nnon1

44
C18H22N2O2
H -0.5546 -2.0269 4.1827
H -0.3225 0.7670 -3.1582
C 0.5605 -1.2498 2.5176
C 1.7737 -1.1096 3.4410
H -4.8849 2.5108 -3.9520
C 3.3711 -0.7331 -1.4991
C -2.2901 1.0515 -2.3664
H -0.0962 -2.7339 1.0403
H -4.3050 1.4365 -1.7821
C 0.6733 -2.5986 1.7995
H 0.5715 -3.4015 2.5308
H 4.7060 0.1988 -0.0870
C 0.4894 -0.0512 1.4845
H -1.2405 -1.0247 0.5555
H -0.8857 1.8377 -5.3272
H -3.1666 2.7094 -5.7229
H 1.6434 -2.7136 1.3151
H 1.8739 -2.0193 4.0349
O -2.0413 0.3879 -1.1706
H 1.6588 -0.2748 4.1309
C -1.3143 1.1487 -3.3480
H -1.5835 -1.5671 2.8339
C -1.6387 1.7517 -4.5568
C -0.9030 -0.0302 0.8326
C -3.5715 1.5361 -2.5688
C 1.5364 -0.2759 0.4025
C -0.6946 -1.2844 3.3962
H -1.6245 0.3681 1.5494
C 3.6936 -0.1213 -0.2988
C 0.7426 1.2902 2.1816
C -2.9215 2.2436 -4.7794
N 1.1260 -0.8768 -0.7226
H 1.6995 -1.5836 -2.5654
H -0.8816 -0.3257 3.8798
H 2.6938 -0.9625 2.8782
C -3.8863 2.1330 -3.7852
C 2.0440 -1.0991 -1.6601
H 0.5926 2.1039 1.4766
H 0.0475 1.4199 3.0111
N 2.7905 0.1099 0.6547
H 4.1095 -0.9112 -2.2655
C -1.0078 0.8305 -0.3987
O -0.3407 1.7882 -0.6737
H 1.7577 1.3515 2.5594

Structure: CC(C)(C)[C@](C)(CC(=O)Oc1ccccc1)c1ncccn1

45
C18H24N2S
C -0.2110 -1.9678 2.2525
H -1.5524 2.9161 -0.8474
H -0.9795 1.3841 2.5433
H 0.8580 -1.8680 2.0817
H 0.8912 1.7712 0.5291
C -0.9792 -0.6902 1.9207
C 3.0823 0.2531 1.6084
H -2.5267 2.1248 -4.9517
H -2.8783 -1.7207 1.7089
C 2.2703 -0.3784 -1.8040
N 2.8745 -1.8411 0.6626
C -1.8092 2.2228 -1.6365
H 0.4667 -1.8626 -0.2069
H 0.7521 1.7914 -1.2266
H -2.4697 -1.0676 -2.0860
H -0.3604 -2.2066 3.3061
C -2.4490 -0.9030 2.2891
H 2.3352 1.9835 -0.4746
C 3.6895 -2.0729 1.6476
H -2.5228 -1.1582 3.3471
C 1.3780 1.4661 -0.3976
H -1.8908 3.7188 -3.1634
C -2.0065 2.6677 -2.9373
C 1.5900 -0.0415 -0.4691
C 0.2424 -0.8242 -0.4492
C -2.3245 -0.0243 -2.3327
H 2.9637 1.3072 1.7888
H 0.6288 0.6349 2.5707
C -1.9410 0.8674 -1.3276
N -1.8137 0.4519 0.0073
C -2.3656 1.7746 -3.9423
H -2.8277 -0.2715 -4.3981
C -2.5320 0.4299 -3.6302
H -0.5725 -2.8139 1.6662
H 2.4021 -1.4543 -1.9066
H -0.5458 0.2371 3.8217
H -3.0345 -0.0084 2.0964
S 4.0854 -0.7060 2.6087
C -0.8792 -0.3088 0.4354
H 1.6588 -0.0147 -2.6303
H -0.1301 -0.8057 -1.4719
H 4.1019 -3.0452 1.8672
H 3.2510 0.0951 -1.8616
C 2.5106 -0.5101 0.6305
C -0.4306 0.4682 2.7615

Structure: CC(C)(C)/C(CC(C)(C)c1cscn1)=N/c1ccccc1

45
C18H24N2S
C 1.5002 3.0995 -1.9377
H -2.9905 -1.5251 -0.7651
C -2.7468 -1.5249 0.2886
C -1.3193 -0.7960 2.0897
C -0.9009 2.4684 -1.8520
H 2.7002 -0.5770 0.4208
C -1.6133 -0.8366 0.7247
C -0.4794 3.0331 0.9854
C 1.5261 2.4576 2.1835
S 0.0204 3.1570 2.6162
C -3.5331 -2.2181 1.1988
H -1.8708 -1.4605 4.0474
H 2.0028 0.6939 -1.2853
H 2.4876 2.9682 -1.4975
H -0.2368 -2.8666 0.7355
H 1.5708 -1.3439 1.5367
H 1.5561 2.8688 -3.0029
C 1.8222 -1.9486 -1.8587
H -4.3968 -2.7651 0.8468
H 1.1312 -2.0513 -2.6967
H 2.3600 -2.8907 -1.7524
H 2.5501 -1.1793 -2.1057
H 0.8548 -3.7753 -0.3041
C 0.2623 -0.3575 -0.6889
H -1.6713 1.8661 -1.3794
C 0.2136 -2.8940 -0.2523
H 1.2095 4.1446 -1.8285
H -0.4687 -0.2182 2.4272
H -1.4661 3.3340 0.6812
H -0.5833 -3.0138 -0.9865
C 1.0677 -1.6604 -0.5525
H -1.1507 3.5254 -1.7454
H 2.7332 -2.3339 0.6449
H 2.2987 2.2980 2.9194
C 2.0821 -1.4602 0.5815
H 0.8254 0.5116 -2.5619
C -2.1152 -1.4887 2.9944
N -0.8619 -0.0660 -0.1689
C 0.9336 0.7368 -1.4963
C 0.5076 2.4734 0.2270
H -0.8848 2.2404 -2.9189
C 0.4739 2.1856 -1.2526
C -3.2193 -2.2116 2.5550
N 1.6535 2.1523 0.9251
H -3.8347 -2.7511 3.2603

Structure: CC(C)(C)/C(CC(C)(C)c1cscn1)=N\c1ccccc1

48
C15H24BrF3N2O3
O 2.2180 0.1825 0.6678
H -2.4729 -1.9966 -1.9921
C -0.1177 -0.4278 1.0298
F 4.2171 0.7125 0.0672
C -2.5425 -0.9466 1.7079
H -2.2481 1.4833 0.6528
C 1.1065 0.3101 1.5813
H -2.3684 -1.9490 2.0963
H -0.8125 2.4163 -3.9308
F 2.9685 2.2657 0.8882
H -2.5865 1.6839 2.3739
H 0.8989 1.3696 1.7222
H 1.3200 -2.1493 -0.6720
H 0.5754 2.0122 -0.5242
F 3.7602 0.7422 2.1753
C 3.2661 0.9596 0.9500
C -1.0778 0.1283 -2.5599
H -1.9014 0.0548 4.0261
H 1.4060 -0.1217 2.5341
C 1.3080 -2.4751 0.3626
N -0.4262 1.2811 -2.2414
C -0.3645 -0.0138 -0.4069
H -0.7789 -2.4442 0.7355
C 0.1064 -1.9527 1.1272
H -0.2907 0.6881 3.7388
C -1.0698 -0.6940 -1.4524
H 0.0660 3.2482 -2.6384
C -0.9928 -0.0908 3.4412
H 2.2024 1.1410 -2.3431
O 2.3553 1.8939 -2.9213
O -0.7629 -2.9125 -2.0941
C 0.0200 1.1946 -0.9509
H -0.5827 -3.5900 -1.4317
H -1.0177 2.1437 1.7286
H 1.1905 1.0288 -4.4041
H 2.2594 -2.2611 0.8323
C -1.8186 1.4079 1.6501
N -1.6494 -1.9929 -1.4019
Br 1.2115 -4.4296 0.2851
C -1.3492 -0.0196 1.9493
H -0.5766 -1.0574 3.7234
C 1.2946 1.9657 -3.8493
H 0.2054 -2.2428 2.1744
C -0.0283 2.3089 -3.1812
H 1.5542 2.7541 -4.5539
H -3.4139 -0.5406 2.2233
H -1.4824 -0.0391 -3.5438
H -2.7780 -1.0298 0.6485

Structure: CC(C)(C)[C@](CCBr)(COC(F)(F)F)c1cn(CCO)cc1NO

67
C23H43N
H -1.0575 -2.1317 -4.1990
C -0.0373 1.6806 1.8757
H -1.4619 -3.9162 -0.1177
H 0.7255 2.0616 -0.1328
C 2.5270 0.3220 1.4321
H -0.5005 0.1345 -4.7923
H 0.8587 -3.9451 0.4937
C -0.5519 -0.7108 0.8475
H -0.0160 -2.7744 2.9993
H 2.4490 -0.2033 0.4802
C 0.3023 2.0352 -2.9928
H 0.9160 3.3732 0.9936
H 3.0948 2.1813 0.4730
H -1.7450 -2.6120 2.6389
C 2.0376 0.4735 -3.9047
C 1.4838 -0.1919 2.4210
H -2.7634 0.2036 4.2087
H -3.3319 2.2305 2.8097
H 3.5240 0.0983 1.8187
C -1.5194 -2.8268 -0.0740
H 1.9022 0.8655 -4.9177
H -1.9467 1.7854 0.8414
C -0.7336 0.9097 -2.8394
H -1.2804 1.5053 -0.8856
H 2.4133 2.4367 -3.0864
C -0.8170 -0.0874 3.3466
H -0.8492 -4.0243 2.0942
H 1.6062 -1.2599 2.5965
C 0.9082 -2.8548 0.4687
H 0.0943 2.8187 -2.2609
H 3.0732 0.1391 -3.8301
C 0.9728 2.2846 0.9012
H -2.0290 0.0084 -1.3800
C 2.3962 1.8338 1.2371
H 2.6913 2.3180 2.1733
C -2.3030 1.8947 2.9493
H 0.8804 0.1985 -0.5440
H -2.8102 -0.1516 2.4975
H 1.2634 -1.4717 -4.4380
C -0.7841 -2.9454 2.2473
H 1.6826 0.2929 3.3838
H -2.2116 -1.1391 -3.6356
N -1.2409 -1.4047 -3.5182
H -1.9005 2.4449 3.8053
H -2.5188 -2.5614 0.2788
H -1.4234 3.2948 1.5583
C -0.0870 -0.2835 -0.5791
C 1.0897 -0.6985 -3.6841
H -0.7887 -1.1173 3.6773
C -1.4628 2.2137 1.7174
H 0.0582 -1.1820 -1.1649
C 1.7578 1.5840 -2.8997
H -1.4053 -2.4472 -1.0884
H 0.2946 2.0510 2.8576
C -2.2589 0.4030 3.2610
C -1.0811 0.5545 -1.3796
H 1.2860 -1.1553 -2.7143
C -0.4557 -2.2917 0.9010
H -0.3221 0.4888 4.1357
H 1.1842 -2.5724 -0.5455
H 1.7147 -2.5504 1.1324
C 0.0227 0.1310 2.0583
C -0.3683 -0.2570 -3.7714
H 1.9894 1.2278 -1.8938
H -1.6709 1.3189 -3.2364
H 0.1635 2.4907 -3.9787
H -1.6295 -0.5209 0.8730

Structure: CC(C)(C)[C@H](CC[C@H]1CCCC[C@H]1N)[C@@]12CCCC[C@H]1CCCC2